Distorted molecules, computed positions (Å) and forces (eV/Å, ±0.009). Atoms in the order of the SMILES, hydrogens last

# C=C/C=N/C(=O)Cc1ccc(C)cc1

Energy above the relaxed shape: 6.72 eV

atom x y z Fx Fy Fz
C1 -3.57 2.13 0.66 -5.94 -6.62 1.53
C2 -3.23 0.98 0.11 -7.15 -4.29 1.69
C3 -2.39 0.77 -0.95 2.79 -0.37 -0.18
N4 -2.24 -0.38 -1.44 1.37 -1.81 -3.48
C5 -1.11 -0.46 -2.59 0.85 0.22 4.98
O6 -0.93 0.41 -3.37 -0.55 0.19 -1.06
C7 0.05 -1.54 -2.19 -2.12 3.86 2.94
C8 0.92 -1.03 -0.92 -9.71 -8.85 0.59
C9 1.60 0.01 -1.00 6.29 6.71 -3.16
C10 2.34 0.43 0.07 -7.92 -8.36 4.65
C11 2.18 -0.23 1.38 -0.80 2.07 -1.41
C12 2.95 0.29 2.58 -7.17 0.20 0.23
C13 1.17 -1.17 1.56 -1.20 -0.96 -3.85
C14 0.47 -1.63 0.36 6.25 5.37 -0.17
H15 -4.38 2.17 1.36 -0.07 0.28 0.07
H16 -2.91 2.75 0.62 6.84 8.23 -0.61
H17 -4.12 0.01 0.27 2.96 2.77 -0.46
H18 -1.70 1.57 -1.05 0.84 1.07 -1.16
H19 0.57 -1.49 -3.05 2.26 -0.78 -2.95
H20 -0.53 -2.37 -1.97 -0.30 -2.22 0.32
H21 1.91 0.46 -2.00 -0.87 -0.50 1.23
H22 3.04 0.98 0.10 8.85 7.89 -0.54
H23 3.66 -0.36 2.64 5.07 -3.78 1.37
H24 2.24 0.28 3.48 1.29 -0.22 -1.15
H25 3.24 1.24 2.44 1.41 3.31 -0.52
H26 0.89 -1.64 2.46 0.03 -0.07 1.10
H27 -0.22 -2.32 0.44 -3.32 -3.32 -0.02

# CC(=O)C[C@H](Nc1ccc(F)cc1)C(=O)O

Energy above the relaxed shape: 1.87 eV

atom x y z Fx Fy Fz
C1 2.75 2.18 1.65 2.03 0.05 2.56
C2 1.62 1.69 1.02 -2.31 4.77 -11.96
O3 1.40 2.24 -0.31 1.02 -2.74 6.36
C4 0.63 0.76 1.39 -0.92 -1.77 2.20
C5 -0.77 0.85 0.79 0.19 0.33 -0.42
N6 -0.86 0.52 -0.64 -0.07 -0.05 0.07
C7 -0.74 -0.85 -0.98 -0.02 0.02 0.04
C8 -1.58 -1.81 -0.42 0.00 -0.03 -0.01
C9 -1.48 -3.14 -0.79 0.01 0.01 0.00
C10 -0.54 -3.50 -1.74 -0.04 0.00 0.02
F11 -0.45 -4.79 -2.11 0.01 -0.01 0.00
C12 0.30 -2.58 -2.32 0.02 -0.01 -0.02
C13 0.20 -1.25 -1.93 0.03 0.00 -0.03
C14 -1.37 2.23 1.03 0.02 0.14 -0.02
O15 -1.07 2.91 1.98 -0.01 -0.06 0.01
O16 -2.29 2.60 0.13 0.05 -0.02 0.09
H17 3.21 1.30 2.11 0.53 0.14 0.48
H18 2.38 2.81 2.46 0.26 0.09 0.32
H19 3.48 2.72 1.06 -0.44 -0.15 -0.32
H20 0.58 0.90 2.47 -0.47 -0.57 0.38
H21 1.04 -0.23 1.21 -0.10 -0.19 0.15
H22 -1.42 0.16 1.33 0.12 -0.04 0.03
H23 -0.15 1.06 -1.12 0.10 0.11 0.09
H24 -2.34 -1.51 0.29 -0.01 0.00 0.00
H25 -2.13 -3.89 -0.37 0.00 0.00 0.00
H26 1.03 -2.89 -3.06 -0.02 0.01 0.02
H27 0.87 -0.51 -2.36 0.00 0.01 0.00
H28 -2.27 1.92 -0.56 0.01 -0.03 -0.04

# C=CO[C@H](/C=C\[SiH3])P(C)C

Energy above the relaxed shape: 0.35 eV

atom x y z Fx Fy Fz
C1 2.21 1.66 -0.94 -0.41 -0.36 0.21
C2 1.57 1.37 0.19 -1.60 -1.41 0.54
O3 0.52 0.32 0.42 3.07 3.67 0.32
C4 0.39 -0.50 -0.67 -0.80 -1.15 -0.80
C5 -0.62 -0.01 -1.65 0.05 -0.16 -0.18
C6 -1.50 0.98 -1.46 -0.03 0.06 0.01
Si7 -1.76 2.08 0.03 -0.01 -0.10 0.01
P8 -0.10 -2.18 -0.02 -0.12 -0.48 -0.23
C9 -1.41 -1.69 1.16 0.01 0.00 0.01
C10 1.29 -2.44 1.14 0.01 0.01 0.02
H11 2.95 2.45 -0.91 -0.01 0.00 0.05
H12 2.02 1.18 -1.88 0.00 -0.02 -0.03
H13 1.76 1.90 1.11 -0.20 -0.21 0.05
H14 1.34 -0.68 -1.19 0.07 0.06 0.08
H15 -0.63 -0.57 -2.58 -0.02 0.01 -0.04
H16 -2.17 1.17 -2.29 0.01 -0.01 0.01
H17 -2.97 2.88 -0.26 0.00 0.02 -0.01
H18 -2.02 1.31 1.27 -0.01 0.03 0.00
H19 -0.64 3.01 0.25 0.01 0.02 0.01
H20 -2.27 -1.31 0.62 -0.01 0.01 -0.01
H21 -1.06 -0.94 1.87 -0.01 0.00 0.00
H22 -1.72 -2.58 1.71 0.01 0.00 -0.01
H23 1.08 -3.33 1.74 0.00 0.01 -0.02
H24 1.43 -1.59 1.79 0.00 0.00 0.01
H25 2.21 -2.63 0.57 0.01 -0.01 -0.01

# CS(=O)(=O)C[C@H](O)C(F)(F)F

Energy above the relaxed shape: 2.81 eV

atom x y z Fx Fy Fz
C1 2.18 0.52 -1.07 -0.61 1.21 1.33
S2 1.64 0.34 0.68 0.61 -6.40 2.39
O3 2.26 1.24 1.66 -0.97 -0.20 -2.19
O4 1.87 -1.18 1.04 -1.04 4.87 -1.53
C5 -0.25 0.55 0.63 4.05 1.62 -0.70
C6 -0.87 -0.64 0.00 -2.62 4.78 -1.48
O7 -0.75 -0.55 -1.44 -0.51 -2.62 1.46
C8 -2.46 -0.25 0.29 2.76 -5.08 0.77
F9 -2.93 0.90 -0.17 0.46 -1.56 1.50
F10 -3.16 -1.32 -0.29 0.10 2.19 1.09
F11 -2.44 -0.52 1.73 -1.72 1.61 -2.74
H12 1.95 1.59 -1.17 0.24 -0.42 -0.93
H13 1.75 -0.18 -1.80 -0.48 0.42 0.75
H14 3.24 0.35 -1.04 0.84 0.10 0.18
H15 -0.29 1.55 0.20 -0.75 -0.22 -0.72
H16 -0.43 0.72 1.65 -0.45 -0.41 1.40
H17 -0.40 -1.46 0.49 -0.60 -1.33 0.12
H18 -1.15 -1.44 -1.63 0.67 1.45 -0.71

# C=C=CCS(C)(=O)=O

Energy above the relaxed shape: 1.50 eV

atom x y z Fx Fy Fz
C1 2.63 -1.04 0.79 5.25 -5.49 3.33
C2 1.99 -0.09 0.41 -7.15 6.48 -4.58
C3 1.08 0.74 -0.19 3.27 -1.53 1.27
C4 -0.13 1.14 0.49 -4.07 1.16 2.13
S5 -1.68 0.75 -0.47 1.41 1.33 -1.08
C6 -1.56 -0.96 -0.51 -0.29 -3.10 -2.04
O7 -2.93 1.14 0.17 1.73 -0.38 -0.43
O8 -1.33 1.22 -1.81 -0.94 -0.23 1.01
H9 2.47 -2.13 0.50 0.46 1.61 0.57
H10 3.45 -0.66 1.48 -0.63 -1.57 -0.63
H11 1.40 1.25 -1.07 -0.20 0.16 -0.40
H12 -0.40 0.63 1.46 0.98 0.62 -0.96
H13 -0.33 2.25 0.63 0.74 -1.02 -0.09
H14 -2.37 -1.24 -1.25 0.87 0.27 0.79
H15 -1.84 -1.46 0.43 0.46 0.44 -0.27
H16 -0.57 -1.37 -1.00 -1.89 1.24 1.36

# C=CC[C@H]1C=CCC[C@@H]1C(C)C

Energy above the relaxed shape: 0.45 eV

atom x y z Fx Fy Fz
C1 2.82 1.73 -0.82 -0.41 -1.12 -0.45
C2 2.56 0.67 -0.03 0.44 2.03 -0.21
C3 2.01 -0.63 -0.46 -0.44 0.63 -1.02
C4 0.72 -1.00 0.24 -1.20 0.67 0.94
C5 0.98 -1.26 1.71 0.07 -0.31 -0.25
C6 0.21 -0.92 2.74 -1.42 1.16 -0.14
C7 -1.12 -0.19 2.50 -0.42 -2.04 0.11
C8 -1.61 -0.34 1.03 2.76 0.98 0.56
C9 -0.41 0.07 0.09 -0.01 -1.25 1.13
C10 -0.81 0.29 -1.33 -0.68 0.51 -1.87
C11 -1.51 -0.93 -2.03 -0.26 1.20 2.27
C12 -1.70 1.53 -1.45 -0.36 0.78 -0.75
H13 3.24 2.65 -0.42 -0.12 -0.15 -0.08
H14 2.62 1.67 -1.91 0.25 0.16 0.89
H15 2.73 0.83 1.03 0.04 -0.30 0.11
H16 1.85 -0.59 -1.55 0.13 -0.12 0.28
H17 2.72 -1.38 -0.26 0.74 -0.90 0.10
H18 0.36 -1.91 -0.22 -0.08 -0.40 -0.03
H19 1.88 -1.78 1.94 0.80 -0.42 0.04
H20 0.49 -1.11 3.78 0.07 -0.09 -0.41
H21 -1.05 0.84 2.81 0.07 0.61 0.01
H22 -1.89 -0.66 3.14 0.47 0.38 -0.16
H23 -2.41 0.34 0.90 -1.02 0.43 -0.33
H24 -1.88 -1.35 0.84 -0.43 -0.73 -0.09
H25 -0.01 1.00 0.50 0.06 0.22 -0.07
H26 0.09 0.50 -1.93 -0.15 0.00 0.28
H27 -0.84 -1.75 -1.97 0.44 -1.00 -0.28
H28 -2.42 -1.18 -1.47 0.29 -0.04 -0.24
H29 -1.79 -0.70 -3.02 -0.06 0.21 -1.03
H30 -2.68 1.39 -0.98 -0.06 -0.25 0.00
H31 -1.93 1.80 -2.52 0.40 -0.28 1.08
H32 -1.29 2.43 -0.94 0.09 -0.57 -0.41